## Calculated enthalpies of isomers (isolated molecules, 298.15 K)

### C6H7NS2 (±0.8 kJ/mol)

isomer          enthalpy above the lowest of these (kJ/mol)
SC/N=C\c1cccs1  20
SC/N=C/c1cccs1  0

### C8H12O2S (±2 kJ/mol)

isomer                  enthalpy above the lowest of these (kJ/mol)
CS(=O)(=O)C#CCC1CCC1    166
CC#C[C@@H](CSC)OC(C)=O  0

### C7H9NO3 (±0.9 kJ/mol)

isomer                enthalpy above the lowest of these (kJ/mol)
CC#CC/C(=N\O)OC(C)=O  1
CC#CC/C(=N/O)OC(C)=O  0

### C13H17ClN2O4 (±1.3 kJ/mol)

isomer                                                  enthalpy above the lowest of these (kJ/mol)
C[C@@H]1CCN(C#CN2COC[C@@H]3OC[C@H]32)[C@]1(Cl)C(=O)O    71
C[C@@H]1CCN(C#CN2COC[C@H]3OC[C@@H]32)[C@@]1(Cl)C(=O)O   68
C[C@@H]1CCN(C#CN2COC[C@@H]3OC[C@@H]32)[C@]1(Cl)C(=O)O   13
C[C@@H]1CCN(C#CN2COC[C@@H]3OC[C@@H]32)[C@@]1(Cl)C(=O)O  0

### C9H7N9O2 (±4 kJ/mol)

isomer                                   enthalpy above the lowest of these (kJ/mol)
O=[N+]([O-])c1nnn(C#CNC/N=N/c2cccnc2)n1  539
COC(=O)N(c1nnn[nH]1)c1nnnc2ccncc12       0

### C6H12O3S2 (±0.9 kJ/mol)

isomer                         enthalpy above the lowest of these (kJ/mol)
CS(=O)(=O)O[C@@H]1CCC[C@H]1S   1
CS(=O)(=O)O[C@@H]1CCC[C@@H]1S  0

### C12H21NO2 (±3 kJ/mol)

isomer                                   enthalpy above the lowest of these (kJ/mol)
C1CO[C@@H]2CNC[C@@H]3COC[C@H]3C[C@H]2C1  103
C1C[C@@H]2CNCO[C@@H]2C[C@H]2CCO[C@H]2C1  78
O=C(O[C@@H]1CCCNCC1)C1CCCC1              0

### C10H10F3N3O2S2 (±1.3 kJ/mol)

isomer                                             enthalpy above the lowest of these (kJ/mol)
O=C(c1cnon1)[C@@H]1N[C@@]2(C(F)(F)F)CSC[C@@H]2CS1  36
O=C(c1cnon1)[C@@H]1N[C@]2(C(F)(F)F)CSC[C@H]2CS1    24
O=C(c1cnon1)[C@@H]1N[C@@]2(C(F)(F)F)CSC[C@H]2CS1   12
O=C(c1cnon1)[C@@H]1N[C@]2(C(F)(F)F)CSC[C@@H]2CS1   0